# Reaction enthalpies from bond strengths (calculated, isolated molecules, 298.15 K, bond dissociation enthalpies in kcal/mol, from a machine-learned potential, ±0.6 kcal/mol)

CC(=O)Nc1ccc(CN)cc1 + C -> Cc1ccc(CN)cc1 + CC(N)=O; broken C-N in CC(=O)Nc1ccc(CN)cc1 109.8, C-H in C 104.7; formed C-C in Cc1ccc(CN)cc1 103.2, N-H in CC(N)=O 111.6; ΔH 214.5 - 214.8 = -0.3 kcal/mol

CC(=O)Nc1ccc(O)cc1 + S -> Oc1ccc(S)cc1 + CC(N)=O; broken C-N in CC(=O)Nc1ccc(O)cc1 109.7, S-H in S 90.9; formed C-S in Oc1ccc(S)cc1 88.0, N-H in CC(N)=O 111.6; ΔH 200.6 - 199.6 = 1.0 kcal/mol

CC(=O)Nc1ccc(OC(C)=O)cc1 + Br -> CC(=O)Oc1ccc(Br)cc1 + CC(N)=O; broken C-N in CC(=O)Nc1ccc(OC(C)=O)cc1 109.9, Br-H in Br 87.2; formed C-Br in CC(=O)Oc1ccc(Br)cc1 82.3, N-H in CC(N)=O 111.6; ΔH 197.1 - 193.9 = 3.2 kcal/mol

CC(=O)Nc1ccc([N+](=O)[O-])cc1 + C -> C[N+](=O)[O-] + CC(=O)Nc1ccccc1; broken N-C in CC(=O)Nc1ccc([N+](=O)[O-])cc1 75.0, C-H in C 104.7; formed N-C in C[N+](=O)[O-] 60.5, C-H in CC(=O)Nc1ccccc1 113.4; ΔH 179.7 - 173.9 = 5.8 kcal/mol